Tautomeric equilibria (calculated, gas phase, 298.15 K, machine-learned potential, ±3 kJ/mol):

tautomer A: tautomer B | ΔH (A to B) (kJ/mol) | ΔG (A to B) (kJ/mol) | B at equilibrium (%)
- C=C1C=CC=C(Cc2ccccc2)N1: Cc1cccc(Cc2ccccc2)n1 | -89 | -92 | >99
- CC1=CC=CC(=Cc2ccccc2)N1: Cc1cccc(Cc2ccccc2)n1 | -69 | -71 | >99